## Tautomers, calculated (isolated molecules, 298.15 K, machine-learned potential, ±1.7 kJ/mol)

| tautomer A | tautomer B | ΔH (A to B) (kJ/mol) | ΔG (A to B) (kJ/mol) | B at equilibrium (%) |
| --- | --- | --- | --- | --- |
| CC(=O)C(=O)CC(N)=O | C=C(O)C(=O)CC(=N)O | 73 | 79 | <1 |
| CC(=O)C(=O)CC(N)=O | CC(=O)C(=O)CC(=N)O | 56 | 57 | <1 |
| CC(=O)C(=O)CC(N)=O | C=C(O)C(=O)C=C(N)O | 30 | 38 | <1 |
| CC(=O)C(=O)CC(N)=O | CC(=O)C(O)=CC(=N)O | 49 | 55 | <1 |